Proton affinities (computed, isolated molecules, 298.15 K, machine-learned potential, ±2 kJ/mol):

O=C(O)CCBCc1ccccc1:

ion formed: atom | proton affinity (kJ/mol)
OC(=[OH+])CCBCc1ccccc1: O | 840

CC(C)C=CCCO:

CC(C)C=CCC[OH2+]: O | 817

CCOc1ccccn1:

CCOc1cccc[nH+]1: N | 942
CC[OH+]c1ccccn1: O | 797

c1ncc2snnc2n1:

c1ncc2snnc2[nH+]1: N | 853
c1nc2nnsc2c[nH+]1: N | 852
c1ncc2sn[nH+]c2n1: N | 841
c1ncc2s[nH+]nc2n1: N | 802

CN1CCOC1:

C[NH+]1CCOC1: N | 933

NCNC(=O)CC=O:

[NH3+]CNC(=O)CC=O: N | 926
NCNC(=[OH+])CC=O: O | 902